Enthalpies of homolysis, calculated (isolated molecules, 298.15 K, ±0.5 kcal/mol):

N#CC(C#N)CCF

bond: radicals formed | enthalpy of homolysis (kcal/mol)
- C-C: N#C[CH]C#N + [CH2]CF | 78.3
- C-H: N#C[C](C#N)CCF + [H] (hydrogen atom) | 86.8
- C-C: [CH2]C(C#N)C#N + [CH2]F | 94.8
- C-H: N#CC(C#N)C[CH]F + [H] (hydrogen atom) | 100.4
- C-H: N#CC(C#N)[CH]CF + [H] (hydrogen atom) | 103.2
- C-C: [C]#N + N#C[CH]CCF | 105.2
- C-F: [CH2]CC(C#N)C#N + [F] (fluorine atom) | 112.8

CC(CC(=O)O)=NO

- N-O: CC(=[N])CC(=O)O + [OH] (hydroxyl radical) | 62.9
- C-C: [CH2]C(C)=NO + O=[C]O | 78.6
- C-H: CC([CH]C(=O)O)=NO + [H] (hydrogen atom) | 84.8
- O-H: CC(CC(=O)O)=N[O] + [H] (hydrogen atom) | 85.6
- C-H: [CH2]C(CC(=O)O)=NO + [H] (hydrogen atom) | 89.6
- C-C: C[C]=NO + [CH2]C(=O)O | 91.7
- C-C: [CH3] (methyl radical) + O=C(O)C[C]=NO | 99.7
- C-O: CC(C[C]=O)=NO + [OH] (hydroxyl radical) | 109.2
- O-H: CC(CC([O])=O)=NO + [H] (hydrogen atom) | 110.1

O=C=CC[N+](=O)[O-]

- C-N: [CH2]C=C=O + O=[N+][O-] | 48.8
- C-H: O=C=C[CH][N+](=O)[O-] + [H] (hydrogen atom) | 84.2
- C-C: [CH]=C=O + [CH2][N+](=O)[O-] | 91.4
- C-H: O=C=[C]C[N+](=O)[O-] + [H] (hydrogen atom) | 102.5

C#CCNS(=O)(=O)CO

- C-S: C#CCN[S](=O)=O + [CH2]O | 70.0
- N-S: C#CC[NH] + O=[S](=O)CO | 73.3
- C-N: C#C[CH2] + [NH]S(=O)(=O)CO | 75.8
- C-H: C#C[CH]NS(=O)(=O)CO + [H] (hydrogen atom) | 83.1
- C-H: C#CCNS(=O)(=O)[CH]O + [H] (hydrogen atom) | 93.7
- C-O: C#CCNS([CH2])(=O)=O + [OH] (hydroxyl radical) | 94.8
- N-H: C#CC[N]S(=O)(=O)CO + [H] (hydrogen atom) | 102.3
- O-H: C#CCNS(=O)(=O)C[O] + [H] (hydrogen atom) | 107.2
- C-C: [C]#C + [CH2]NS(=O)(=O)CO | 116.8
- C-H: [C]#CCNS(=O)(=O)CO + [H] (hydrogen atom) | 134.0